## Calculated bond strengths (gas phase, 298.15 K, ±0.03 eV)

### CC(C)c1ccc2ccc(C(N)=O)nc2c1

| bond | radicals formed | bond dissociation enthalpy (eV) |
| --- | --- | --- |
| C-C | [CH3] + C[CH]c1ccc2ccc(C(N)=O)nc2c1 | 3.308 |
| C-H | C[C](C)c1ccc2ccc(C(N)=O)nc2c1 + [H] | 3.733 |
| C-C | CC(C)c1ccc2cc[c]nc2c1 + N[C]=O | 4.293 |
| C-C | C[CH]C + NC(=O)c1ccc2cc[c]cc2n1 | 4.406 |
| C-H | [CH2]C(C)c1ccc2ccc(C(N)=O)nc2c1 + [H] | 4.406 |
| C-N | CC(C)c1ccc2ccc([C]=O)nc2c1 + [NH2] | 4.542 |
| C-H | CC(C)c1[c]cc2ccc(C(N)=O)nc2c1 + [H] | 4.870 |
| C-H | CC(C)c1ccc2[c]cc(C(N)=O)nc2c1 + [H] | 4.880 |
| C-H | CC(C)c1c[c]c2ccc(C(N)=O)nc2c1 + [H] | 4.894 |
| C-H | CC(C)c1[c]c2nc(C(N)=O)ccc2cc1 + [H] | 4.970 |
| C-H | CC(C)c1ccc2c[c]c(C(N)=O)nc2c1 + [H] | 5.017 |
| N-H | CC(C)c1ccc2ccc(C([NH])=O)nc2c1 + [H] | 5.026 |

### CC(C)c1ccc2ccc(C=O)nc2c1

| bond | radicals formed | bond dissociation enthalpy (eV) |
| --- | --- | --- |
| C-C | [CH3] + C[CH]c1ccc2ccc(C=O)nc2c1 | 3.283 |
| C-H | C[C](C)c1ccc2ccc(C=O)nc2c1 + [H] | 3.730 |
| C-C | CC(C)c1ccc2cc[c]nc2c1 + [CH]=O | 4.045 |
| C-H | CC(C)c1ccc2ccc([C]=O)nc2c1 + [H] | 4.051 |
| C-H | [CH2]C(C)c1ccc2ccc(C=O)nc2c1 + [H] | 4.407 |
| C-C | C[CH]C + O=Cc1ccc2cc[c]cc2n1 | 4.411 |
| C-H | CC(C)c1[c]cc2ccc(C=O)nc2c1 + [H] | 4.868 |
| C-H | CC(C)c1ccc2[c]cc(C=O)nc2c1 + [H] | 4.879 |
| C-H | CC(C)c1c[c]c2ccc(C=O)nc2c1 + [H] | 4.894 |
| C-H | CC(C)c1[c]c2nc(C=O)ccc2cc1 + [H] | 4.984 |
| C-H | CC(C)c1ccc2c[c]c(C=O)nc2c1 + [H] | 5.000 |

### CC(C)c1ccc2ccc(CN)cc2n1

| bond | radicals formed | bond dissociation enthalpy (eV) |
| --- | --- | --- |
| C-N | [CH2]c1ccc2ccc(C(C)C)nc2c1 + [NH2] | 3.154 |
| C-C | [CH3] + C[CH]c1ccc2ccc(CN)cc2n1 | 3.312 |
| C-H | CC(C)c1ccc2ccc([CH]N)cc2n1 + [H] | 3.462 |
| C-H | C[C](C)c1ccc2ccc(CN)cc2n1 + [H] | 3.736 |
| C-C | CC(C)c1ccc2cc[c]cc2n1 + [CH2]N | 4.151 |
| C-C | C[CH]C + NCc1ccc2cc[c]nc2c1 | 4.198 |
| N-H | CC(C)c1ccc2ccc(C[NH])cc2n1 + [H] | 4.350 |
| C-H | [CH2]C(C)c1ccc2ccc(CN)cc2n1 + [H] | 4.416 |
| C-H | CC(C)c1c[c]c2ccc(CN)cc2n1 + [H] | 4.861 |
| C-H | CC(C)c1ccc2[c]cc(CN)cc2n1 + [H] | 4.880 |
| C-H | CC(C)c1[c]cc2ccc(CN)cc2n1 + [H] | 4.881 |
| C-H | CC(C)c1ccc2c[c]c(CN)cc2n1 + [H] | 4.896 |
| C-H | CC(C)c1ccc2ccc(CN)[c]c2n1 + [H] | 4.977 |

### CC(C)c1ccc2ccc(CN)nc2c1

| bond | radicals formed | bond dissociation enthalpy (eV) |
| --- | --- | --- |
| C-N | [CH2]c1ccc2ccc(C(C)C)cc2n1 + [NH2] | 3.240 |
| C-H | CC(C)c1ccc2ccc([CH]N)nc2c1 + [H] | 3.284 |
| C-C | [CH3] + C[CH]c1ccc2ccc(CN)nc2c1 | 3.327 |
| C-H | C[C](C)c1ccc2ccc(CN)nc2c1 + [H] | 3.736 |
| C-C | CC(C)c1ccc2cc[c]nc2c1 + [CH2]N | 3.966 |
| N-H | CC(C)c1ccc2ccc(C[NH])nc2c1 + [H] | 4.322 |
| C-C | C[CH]C + NCc1ccc2cc[c]cc2n1 | 4.390 |
| C-H | [CH2]C(C)c1ccc2ccc(CN)nc2c1 + [H] | 4.404 |
| C-H | CC(C)c1ccc2[c]cc(CN)nc2c1 + [H] | 4.861 |
| C-H | CC(C)c1[c]cc2ccc(CN)nc2c1 + [H] | 4.868 |
| C-H | CC(C)c1c[c]c2ccc(CN)nc2c1 + [H] | 4.879 |
| C-H | CC(C)c1ccc2c[c]c(CN)nc2c1 + [H] | 4.889 |
| C-H | CC(C)c1[c]c2nc(CN)ccc2cc1 + [H] | 4.966 |

### CC(C)c1ccc2ccc(CO)nc2c1

| bond | radicals formed | bond dissociation enthalpy (eV) |
| --- | --- | --- |
| C-C | [CH3] + C[CH]c1ccc2ccc(CO)nc2c1 | 3.284 |
| C-H | CC(C)c1ccc2ccc([CH]O)nc2c1 + [H] | 3.428 |
| C-O | [CH2]c1ccc2ccc(C(C)C)cc2n1 + [OH] | 3.689 |
| C-H | C[C](C)c1ccc2ccc(CO)nc2c1 + [H] | 3.733 |
| C-C | CC(C)c1ccc2cc[c]nc2c1 + [CH2]O | 4.230 |
| C-C | C[CH]C + OCc1ccc2cc[c]cc2n1 | 4.402 |
| C-H | [CH2]C(C)c1ccc2ccc(CO)nc2c1 + [H] | 4.407 |
| O-H | CC(C)c1ccc2ccc(C[O])nc2c1 + [H] | 4.653 |
| C-H | CC(C)c1[c]cc2ccc(CO)nc2c1 + [H] | 4.873 |
| C-H | CC(C)c1ccc2[c]cc(CO)nc2c1 + [H] | 4.881 |
| C-H | CC(C)c1c[c]c2ccc(CO)nc2c1 + [H] | 4.889 |
| C-H | CC(C)c1ccc2c[c]c(CO)nc2c1 + [H] | 4.920 |
| C-H | CC(C)c1[c]c2nc(CO)ccc2cc1 + [H] | 4.960 |

### CC(C)c1ccc2ccc(Cl)cc2n1

| bond | radicals formed | bond dissociation enthalpy (eV) |
| --- | --- | --- |
| C-C | [CH3] + C[CH]c1ccc2ccc(Cl)cc2n1 | 3.310 |
| C-H | C[C](C)c1ccc2ccc(Cl)cc2n1 + [H] | 3.720 |
| C-Cl | CC(C)c1ccc2cc[c]cc2n1 + [Cl] | 4.199 |
| C-C | C[CH]C + Clc1ccc2cc[c]nc2c1 | 4.218 |
| C-H | [CH2]C(C)c1ccc2ccc(Cl)cc2n1 + [H] | 4.419 |
| C-H | CC(C)c1c[c]c2ccc(Cl)cc2n1 + [H] | 4.871 |
| C-H | CC(C)c1[c]cc2ccc(Cl)cc2n1 + [H] | 4.890 |
| C-H | CC(C)c1ccc2[c]cc(Cl)cc2n1 + [H] | 4.899 |
| C-H | CC(C)c1ccc2c[c]c(Cl)cc2n1 + [H] | 4.978 |
| C-H | CC(C)c1ccc2ccc(Cl)[c]c2n1 + [H] | 5.055 |

### CC(C)c1ccc2ccc(F)nc2c1

| bond | radicals formed | bond dissociation enthalpy (eV) |
| --- | --- | --- |
| C-C | [CH3] + C[CH]c1ccc2ccc(F)nc2c1 | 3.283 |
| C-H | C[C](C)c1ccc2ccc(F)nc2c1 + [H] | 3.732 |
| C-C | C[CH]C + Fc1ccc2cc[c]cc2n1 | 4.403 |
| C-H | [CH2]C(C)c1ccc2ccc(F)nc2c1 + [H] | 4.408 |
| C-H | CC(C)c1[c]cc2ccc(F)nc2c1 + [H] | 4.876 |
| C-H | CC(C)c1c[c]c2ccc(F)nc2c1 + [H] | 4.891 |
| C-H | CC(C)c1ccc2[c]cc(F)nc2c1 + [H] | 4.910 |
| C-H | CC(C)c1[c]c2nc(F)ccc2cc1 + [H] | 4.972 |
| C-H | CC(C)c1ccc2c[c]c(F)nc2c1 + [H] | 4.988 |
| C-F | CC(C)c1ccc2cc[c]nc2c1 + [F] | 5.464 |

### CC(C)c1ccc2ccc(N)cc2n1

| bond | radicals formed | bond dissociation enthalpy (eV) |
| --- | --- | --- |
| C-C | [CH3] + C[CH]c1ccc2ccc(N)cc2n1 | 3.317 |
| C-H | C[C](C)c1ccc2ccc(N)cc2n1 + [H] | 3.733 |
| N-H | CC(C)c1ccc2ccc([NH])cc2n1 + [H] | 3.935 |
| C-C | C[CH]C + Nc1ccc2cc[c]nc2c1 | 4.186 |
| C-H | [CH2]C(C)c1ccc2ccc(N)cc2n1 + [H] | 4.418 |
| C-N | CC(C)c1ccc2cc[c]cc2n1 + [NH2] | 4.546 |
| C-H | CC(C)c1c[c]c2ccc(N)cc2n1 + [H] | 4.854 |
| C-H | CC(C)c1ccc2[c]cc(N)cc2n1 + [H] | 4.886 |
| C-H | CC(C)c1[c]cc2ccc(N)cc2n1 + [H] | 4.893 |
| C-H | CC(C)c1ccc2c[c]c(N)cc2n1 + [H] | 4.914 |
| C-H | CC(C)c1ccc2ccc(N)[c]c2n1 + [H] | 5.014 |